Conformers (calculated, isolated molecules, atoms numbered as in the SMILES, hydrogens last, ±0.004 eV)

C=Cc1ccc2cn([C@@H](C)c3ccccc3)cc2c1

conformer: shape | relative energy (eV)
1: C1-C2-C3-C4 -1°; C7-N8-C9-C10 -75°; N8-C9-C11-C12 -128° | 0.000
2: C1-C2-C3-C4 160°; C7-N8-C9-C10 163°; N8-C9-C11-C12 158° | 0.030
3: C1-C2-C3-C4 -160°; C7-N8-C9-C10 100°; N8-C9-C11-C12 51° | 0.053
4: C1-C2-C3-C4 157°; C7-N8-C9-C10 117°; N8-C9-C11-C12 -149° | 0.053

N#C[C@@H](N)C(=O)NCC=O

1: C2-C3-N4-H12 -74°; C2-C3-C5-O6 39°; C3-C5-N7-C8 -179°; C5-N7-C8-C9 -174°; N7-C8-C9-O10 -1° | 0.000
2: C2-C3-N4-H12 -67°; C2-C3-C5-O6 27°; C3-C5-N7-C8 168°; C5-N7-C8-C9 -87°; N7-C8-C9-O10 -3°; hydrogen bond N7-H···N4 2.16 Å | 0.034
3: C2-C3-N4-H12 -78°; C2-C3-C5-O6 -162°; C3-C5-N7-C8 178°; C5-N7-C8-C9 -179°; N7-C8-C9-O10 0° | 0.036
4: C2-C3-N4-H12 -75°; C2-C3-C5-O6 41°; C3-C5-N7-C8 -167°; C5-N7-C8-C9 84°; N7-C8-C9-O10 3° | 0.039
5: C2-C3-N4-H12 -168°; C2-C3-C5-O6 90°; C3-C5-N7-C8 -166°; C5-N7-C8-C9 80°; N7-C8-C9-O10 2°; hydrogen bond N7-H···N4 2.18 Å | 0.053

O=C(C[N+](=O)[O-])c1cccc(F)c1

1: O1-C2-C3-N4 125°; C2-C3-N4-O5 -45°; O1-C2-C7-C8 168° | 0.000
2: O1-C2-C3-N4 1°; C2-C3-N4-O5 -90°; O1-C2-C7-C8 -179° | 0.000
3: O1-C2-C3-N4 90°; C2-C3-N4-O5 -107°; O1-C2-C7-C8 -174° | 0.063
4: O1-C2-C3-N4 92°; C2-C3-N4-O5 -102°; O1-C2-C7-C8 5° | 0.070

N=C(CF)C(=O)O

1: N1-C2-C3-F4 1°; N1-C2-C5-O6 180°; C2-C5-O7-H11 0°; hydrogen bond O7-H···N1 2.03 Å | 0.000
2: N1-C2-C3-F4 0°; N1-C2-C5-O6 180°; C2-C5-O7-H11 180° | 0.159
3: N1-C2-C3-F4 120°; N1-C2-C5-O6 -11°; C2-C5-O7-H11 -180° | 0.198
4: N1-C2-C3-F4 -1°; N1-C2-C5-O6 179°; C2-C5-O7-H11 180° | 0.237
5: N1-C2-C3-F4 141°; N1-C2-C5-O6 8°; C2-C5-O7-H11 9° | 0.279

O=CN(CCc1ccccc1)COC(F)(F)F

1: O1-C2-N3-C4 -2°; C2-N3-C4-C5 81°; N3-C4-C5-C6 56°; C4-C5-C6-C7 79°; C2-N3-C12-O13 108° | 0.000
2: O1-C2-N3-C4 -3°; C2-N3-C4-C5 85°; N3-C4-C5-C6 59°; C4-C5-C6-C7 -99°; C2-N3-C12-O13 101° | 0.003
3: O1-C2-N3-C4 -3°; C2-N3-C4-C5 88°; N3-C4-C5-C6 -178°; C4-C5-C6-C7 -94°; C2-N3-C12-O13 100° | 0.082
4: O1-C2-N3-C4 1°; C2-N3-C4-C5 -73°; N3-C4-C5-C6 -63°; C4-C5-C6-C7 111°; C2-N3-C12-O13 97° | 0.100

CO[C@@H]1CC[C@H]1C#N

1: C1-O2-C3-C4 179° | 0.000
2: C1-O2-C3-C4 -76° | 0.037
3: C1-O2-C3-C4 179° | 0.110
4: C1-O2-C3-C4 -81° | 0.129
5: C1-O2-C3-C4 49° | 0.248